# Tautomers (computed, gas phase, 298.15 K, machine-learned potential, ±0.016 eV)

| tautomer A | tautomer B | ΔH (A to B) (eV) | ΔG (A to B) (eV) | B at equilibrium (%) |
| --- | --- | --- | --- | --- |
| OC=C1CN1C1CCC1 | O=CC1CN1C1CCC1 | -0.853 | -0.843 | >99 |
| OC=C1CN1CF | O=CC1CN1CF | -0.894 | -0.893 | >99 |
| [O-][N+](O)=C1CN1Cl | O=[N+]([O-])C1CN1Cl | -1.258 | -1.222 | >99 |
| [O-][N+](O)=C1CN1c1ccncc1 | O=[N+]([O-])C1CN1c1ccncc1 | -1.267 | -1.239 | >99 |
| C=C(O)N1C=CCC1 | CC(=O)N1C=CCC1 | -1.007 | -1.048 | >99 |
| N=C(O)N1C=CCC1 | NC(=O)N1C=CCC1 | -0.616 | -0.625 | >99 |
| OC(O)=CN1C=CCC1 | O=C(O)CN1C=CCC1 | -0.896 | -0.877 | >99 |
| C#CC1=C(O)OC1 | C#CC1COC1=O | -1.081 | -1.072 | >99 |
| C#CCC1=C(O)OC1 | C#CCC1COC1=O | -1.356 | -1.353 | >99 |
| C=CC1=C(O)OC1 | C=CC1COC1=O | -1.125 | -1.114 | >99 |
| C=CCC1=C(O)OC1 | C=CCC1COC1=O | -1.395 | -1.355 | >99 |
| CC(=O)OC1=C(O)OC1 | CC(=O)OC1COC1=O | -1.325 | -1.337 | >99 |
| C=C(O)OC1COC1=O | CC(=O)OC1COC1=O | -1.135 | -1.165 | >99 |
| C=C(O)OC1=C(O)OC1 | CC(=O)OC1COC1=O | -2.715 | -2.749 | >99 |